Computed geometry (isolated molecules, Å, at the energy minimum):

30
C10H16N2O2
O -0.9972 -2.1134 -2.2465
N 0.5386 0.4752 -1.2693
H 2.7515 0.3968 0.6211
C -0.4539 1.3850 0.8377
H -3.3960 -2.3231 0.5395
H -0.4450 2.3135 0.2637
H 2.5463 -0.0042 -1.5895
H -3.1456 -2.9581 -1.1127
C 1.9042 1.0710 0.7192
H -0.3585 0.8692 2.9351
H -0.2219 2.5898 2.6344
C -1.3390 -1.1388 -1.6269
H 1.4770 -0.2748 -2.9665
C 0.4554 -0.9031 0.7529
H -1.8362 -3.0659 0.0869
C -0.7833 0.2584 -1.8502
C 0.5914 0.4694 0.1852
H 1.4731 -1.4216 -1.6233
H 2.0946 1.9587 0.1148
C 0.0674 1.6102 2.2607
O -2.2263 -1.1610 -0.6218
C 1.5636 -0.3624 -1.8859
H 1.9298 0.6418 2.8448
H -0.6900 0.4012 -2.9250
N 0.3733 -1.9781 1.1746
H 2.1361 2.3400 2.4694
H -1.4764 0.9951 -1.4546
C -2.6794 -2.4742 -0.2592
H -1.4569 0.9657 0.8131
C 1.6031 1.4377 2.1783
SMILES: COC(=O)CN(C)C1(C#N)CCCC1

44
C13H21N5O4S
H 0.8600 4.1567 0.2228
H -0.9505 2.3048 0.4598
H -3.2524 0.8546 -1.9933
H -1.0551 -0.0126 0.8690
C -3.8347 -3.2748 -3.6936
C 0.6604 -0.6442 -0.2628
C 1.7647 -0.3984 0.7650
H -4.2255 -4.2605 -3.4704
C 2.7786 -0.9662 3.2499
H 0.9660 2.3349 1.9089
C 2.2574 1.0436 0.7516
C -2.6825 -1.5917 -2.5589
H 0.3871 -1.6954 -0.2203
C -0.1282 1.7190 0.0498
C 0.4809 2.4893 -1.1437
O -3.2314 -2.8162 -2.4791
C -2.0593 -1.2365 -1.2258
H 2.5945 -1.0830 0.5691
C -2.5720 1.0662 -1.1738
O -2.6949 -0.9189 -3.5538
H 2.3824 3.4873 -0.3973
H -4.6338 -2.6029 -3.9952
O 0.7439 -2.2728 2.2844
C 1.3558 3.2510 -0.1218
N 2.9227 -0.4285 4.4663
N 4.1865 -0.6185 4.8638
N -1.4852 0.0926 -1.2047
N 4.7799 -1.2438 3.9007
N 3.9231 -1.4794 2.8697
H 1.0757 1.8383 -1.7830
H -2.8265 -1.3810 -0.4490
H -3.0941 -3.3247 -4.4874
H -3.1306 1.0281 -0.2259
O 0.4773 0.0650 3.0748
C -0.5575 0.2626 -0.0780
H 1.0911 -0.4570 -1.2489
H 3.0127 1.2084 1.5228
H 2.2447 0.0564 5.0312
S 1.2358 -0.9362 2.3788
H -0.1923 3.0658 -1.7732
C 1.1426 2.0803 0.8673
H -2.1905 2.0720 -1.3162
H -1.3007 -1.9937 -1.0455
H 2.7740 1.1597 -0.2044
SMILES: COC(=O)CN(C)[C@H]1C[C@H](S(=O)(=O)c2nnn[nH]2)C[C@H]2CC[C@H]21

44
C13H21N5O4S
S 1.3557 2.1095 1.3590
C -0.2173 -2.3269 -1.1055
C 2.7622 2.0341 0.2909
H 0.3170 3.3668 -0.2365
H 0.9760 1.2017 -1.3474
N 3.4571 3.0405 -0.1872
H -2.0034 3.0970 0.3072
H -1.1516 3.2034 1.8467
H 2.6584 -3.3234 1.5206
H -2.5341 0.8071 -0.6833
H 2.9127 -0.0677 -0.0917
N 3.2630 0.8846 -0.1815
O 1.2633 0.7885 1.9150
H -3.7501 -1.0672 0.3799
H -4.0175 1.3176 1.1795
C -1.5244 -0.9391 -2.5410
H -1.2786 -1.5682 -3.3948
H -2.4191 -1.2868 1.5435
O 2.0177 -1.6843 -0.3785
H -3.4883 0.6603 2.7486
O 1.2394 -3.7329 0.0606
H -2.4831 -1.2779 -2.1246
N 4.4101 2.4721 -0.9679
H 2.3979 -5.0332 1.0744
C -1.9455 0.2781 0.0762
C -0.0118 1.3375 -0.9090
C 0.0214 2.4082 0.1966
C -2.9363 -0.5709 0.9038
H -0.2417 -3.0187 -1.9499
C -3.2489 0.7373 1.6910
C -1.8294 1.1933 1.2963
C 2.4905 -4.0197 0.7038
O 1.4846 3.2474 2.2066
N -0.4331 -0.9848 -1.5829
C 1.1352 -2.5061 -0.4472
N 4.2955 1.1803 -0.9731
C -0.5693 -0.0307 -0.4805
H -1.6525 0.0783 -2.9054
H 3.3050 -3.9431 -0.0110
C -1.3095 2.5744 0.9700
H -0.9785 -2.6815 -0.3941
H 0.0468 -0.4031 0.3358
H -1.1410 0.7118 1.9942
H -0.6442 1.7364 -1.7071
SMILES: COC(=O)CN(C)[C@H]1C[C@H](S(=O)(=O)c2nnn[nH]2)C[C@H]2CC[C@@H]21

32
C10H14N4O4
H -1.5547 -1.9312 2.6997
H -2.1084 -3.1408 0.7517
H 0.4128 0.1544 -2.2412
O -2.3230 -0.7495 -0.2155
C 2.2153 3.1260 0.9293
O 1.8587 0.3509 1.4325
C -2.8161 0.2516 -1.1192
C 1.2573 1.3480 -0.6523
N 0.4946 2.1340 -2.7717
C -1.6559 -1.7547 -0.8028
H 1.7688 -1.9536 1.4244
O 1.0513 -0.9341 -0.2373
C 0.7083 1.1397 -1.9077
H -0.8341 -3.6456 -0.3718
C 1.0448 -2.1228 0.6341
C -0.6746 -1.5018 2.2248
H 0.1162 -1.4060 2.9651
H 3.1427 2.5926 1.1256
C -1.2239 -2.8106 0.2069
C 1.5995 2.6651 -0.3500
H 1.3547 -2.9184 -0.0365
H -0.9360 -0.5054 1.8606
H -3.3446 0.9665 -0.4996
N 0.8290 3.3654 -2.4257
H 2.4025 4.1925 0.8536
N -0.2228 -2.4042 1.1756
O -1.4465 -1.8151 -1.9872
H 1.5563 2.9194 1.7700
H -3.4858 -0.2004 -1.8452
C 1.4352 0.2225 0.3107
H -1.9959 0.7319 -1.6452
N 1.3744 3.6340 -1.2559
SMILES: COC(=O)CN(C)COC(=O)c1cnnnc1C